Calculated enthalpies of isomers (gas phase, 298.15 K):

C6H6FNOS (±0.02 eV):

isomer,ΔH relative to the lowest isomer listed (eV)
C[S@](=O)c1cccnc1F,0.000
O=N[C@H](CF)c1cccs1,1.796

C10H12O2 (±0.01 eV):

isomer,ΔH relative to the lowest isomer listed (eV)
C=C[C@@H]1C=C[C@@H](CC(=O)O)C=C1,0.001
C=C[C@@H]1C=C[C@H](CC(=O)O)C=C1,0.000

C7H11NO2 (±0.009 eV):

isomer,ΔH relative to the lowest isomer listed (eV)
C=CCC/C(O)=C/C(N)=O,0.000
C=CCC/C(O)=C\C(N)=O,0.436

C15H24F3NO4S (±0.015 eV):

isomer,ΔH relative to the lowest isomer listed (eV)
C=C[C@]1([C@@H](C)CN(C)CCC(=O)O)C[C@H](OC(F)(F)F)[C@H](OC)S1,0.178
C=C[C@]1([C@H](C)CN(C)CCC(=O)O)C[C@@H](OC(F)(F)F)[C@H](OC)S1,0.126
C=C[C@]1([C@H](C)CN(C)CCC(=O)O)C[C@H](OC(F)(F)F)[C@H](OC)S1,0.201
C=C[C@]1([C@H](C)CN(C)CCC(=O)O)C[C@@H](OC(F)(F)F)[C@@H](OC)S1,0.000

C10H10OS (±0.01 eV):

isomer,ΔH relative to the lowest isomer listed (eV)
CC#CCO/C=C/c1cccs1,0.000
CC#CCO/C=C\c1cccs1,0.004

C4H5N3O4S (±0.01 eV):

isomer,ΔH relative to the lowest isomer listed (eV)
CS(=O)(=O)/C(=N/O)c1ncon1,0.000
CS(=O)(=O)/C(=N\O)c1ncon1,0.032

C9H14N2 (±0.009 eV):

isomer,ΔH relative to the lowest isomer listed (eV)
CN(C)/C=C(\CC#N)C1CC1,0.000
CN(C)/C=C(/CC#N)C1CC1,0.020

C11H17NO3 (±0.011 eV):

isomer,ΔH relative to the lowest isomer listed (eV)
COC(=O)[C@H]1CC[C@H]1C[C@@H]1CN[C@@H]2O[C@H]12,0.000
COC(=O)[C@H]1CC[C@H]1C[C@H]1CN[C@H]2O[C@@H]12,0.015